Computed bond dissociation enthalpies of CS(=O)(=O)OCC(N)=O (isolated molecules, 298.15 K, ±2 kJ/mol)

| bond | radicals formed | bond dissociation enthalpy (kJ/mol) |
| --- | --- | --- |
| N-H | CS(=O)(=O)OCC([NH])=O + hydrogen atom ([H]) | 478 |
| C-H | [CH2]S(=O)(=O)OCC(N)=O + hydrogen atom ([H]) | 441 |
| C-N | CS(=O)(=O)OC[C]=O + amino radical ([NH2]) | 424 |
| C-H | CS(=O)(=O)O[CH]C(N)=O + hydrogen atom ([H]) | 396 |
| C-C | [CH2]OS(C)(=O)=O + N[C]=O | 366 |
| C-O | CS([O])(=O)=O + [CH2]C(N)=O | 352 |
| C-S | methyl radical ([CH3]) + NC(=O)CO[S](=O)=O | 335 |
| O-S | C[S](=O)=O + NC(=O)C[O] | 334 |